## Enthalpies of homolysis of CC#CCC(=O)OO, computed (isolated molecules, 298.15 K, some bonds left out, from a machine-learned potential, ±0.5 kcal/mol)

bond	radicals formed	enthalpy of homolysis (kcal/mol)
C-C	methyl radical, [CH3] + [C]#CCC(=O)OO	127.0
C-C	[C]#CC + [CH2]C(=O)OO	117.7
O-H	CC#CCC(=O)O[O] + hydrogen atom, [H]	96.2
C-H	[CH2]C#CCC(=O)OO + hydrogen atom, [H]	91.7
C-H	CC#C[CH]C(=O)OO + hydrogen atom, [H]	83.8
C-O	CC#CC[C]=O + [O]O	81.4
O-O	CC#CCC([O])=O + hydroxyl radical, [OH]	44.9